Calculated electron affinities of radicals (gas phase, 298.15 K, machine-learned potential, ±1.9 kJ/mol)

radical: anion; electron affinity (kJ/mol)
Cc1csc(F)c1[NH]: Cc1csc(F)c1[NH-]; 142.6
Cc1conc1C[O]: Cc1conc1C[O-]; 226.9